Computed torsional energies (gas phase, the rest relaxed at each angle, atoms numbered as in the SMILES, hydrogens last, ±0.004 eV)

CCc1ccc([N+](=O)[O-])cc1

C5-C6-N7-O8 angle (degrees): energy (eV)
- 0: 0.000
- 30: 0.040
- 60: 0.163
- 90: 0.248
- 120: 0.162
- 150: 0.040
- 180: 0.000
- 210: 0.040
- 240: 0.162
- 270: 0.248
- 300: 0.163
- 330: 0.040

N=CCBr

N1-C2-C3-Br4 angle (degrees): energy (eV)
- 0: 0.109
- 30: 0.143
- 60: 0.153
- 90: 0.057
- 120: 0.000
- 150: 0.035
- 180: 0.078
- 210: 0.035
- 240: 0.000
- 270: 0.057
- 300: 0.153
- 330: 0.143

C#CC[C@@H]1CC(=O)NC1=O

C2-C3-C4-C5 angle (degrees): energy (eV)
- 0: 0.164
- 30: 0.054
- 60: 0.000
- 90: 0.154
- 120: 0.306
- 150: 0.216
- 180: 0.134
- 210: 0.158
- 240: 0.184
- 270: 0.075
- 300: 0.012
- 330: 0.108

CCC(Br)Br

C1-C2-C3-Br4 angle (degrees): energy (eV)
- 0: 0.262
- 30: 0.131
- 60: 0.000
- 90: 0.080
- 120: 0.180
- 150: 0.061
- 180: 0.004
- 210: 0.061
- 240: 0.180
- 270: 0.080
- 300: 0.000
- 330: 0.131

CC(C)[C@@](C)(N)C#N

C1-C2-C4-C5 angle (degrees): energy (eV)
- 0: 0.272
- 30: 0.101
- 60: 0.000
- 90: 0.112
- 120: 0.267
- 150: 0.122
- 180: 0.020
- 210: 0.157
- 240: 0.338
- 270: 0.139
- 300: 0.027
- 330: 0.131

CBc1ccccc1

C1-B2-C3-C4 angle (degrees): energy (eV)
- 0: 0.013
- 30: 0.036
- 60: 0.176
- 90: 0.312
- 120: 0.169
- 150: 0.033
- 180: 0.013
- 210: 0.033
- 240: 0.169
- 270: 0.312
- 300: 0.176
- 330: 0.036